# Calculated deprotonation enthalpies (gas phase, 298.15 K, ±2 kJ/mol)

## CCCOC(=O)NCOC(C)=O

ion formed	atom	deprotonation enthalpy (kJ/mol)
CCCOC(=O)[N-]COC(C)=O	N	1480
[CH2-]C(=O)OCNC(=O)OCCC	C	1519

## CC(C)(C)C1C=CC(C(N)=O)C=C1

ion formed	atom	deprotonation enthalpy (kJ/mol)
CC(C)(C)C1C=C[C-](C(N)=O)C=C1	C	1453
CC(C)(C)C1C=CC(C([NH-])=O)C=C1	N	1490

## CS(=O)(=O)c1nccc(F)n1

ion formed	atom	deprotonation enthalpy (kJ/mol)
[CH2-]S(=O)(=O)c1nccc(F)n1	C	1498

## CCOc1cc(C(CNc2ccccc2)N(C)C)c(NC)cn1

ion formed	atom	deprotonation enthalpy (kJ/mol)
CCOc1cc(C(CNc2ccccc2)N(C)C)c([N-]C)cn1	N	1473
CCOc1cc(C(C[N-]c2ccccc2)N(C)C)c(NC)cn1	N	1485

## Cc1ccc(F)cc1S

ion formed	atom	deprotonation enthalpy (kJ/mol)
Cc1ccc(F)cc1[S-]	S	1399